Bond dissociation enthalpy by substituent (computed, gas phase, 298.15 K, machine-learned potential, ±2 kJ/mol)

| substituent | molecule | product | bond dissociation enthalpy (kJ/mol) |
| --- | --- | --- | --- |
| formyl | CC(=O)CC(C=O)CC=O | CC(=O)C[C](C=O)CC=O + [H] | 370 |
| amino | CC(=O)CC(N)CC=O | CC(=O)C[C](N)CC=O + [H] | 380 |
| dimethylphosphino | CC(=O)CC(CC=O)P(C)C | CC(=O)C[C](CC=O)P(C)C + [H] | 389 |
| methyl | CC(=O)CC(C)CC=O | C[C](CC=O)CC(C)=O + [H] | 403 |
| H | CC(=O)CCCC=O | CC(=O)C[CH]CC=O + [H] | 417 |

| substituent | molecule | product | bond dissociation enthalpy (kJ/mol) |
| --- | --- | --- | --- |
| 2-furyl | OCCNC(=S)Nc1ccco1 | OCCNC(=S)[N]c1ccco1 + [H] | 341 |
| 4-aminophenyl | Nc1ccc(NC(=S)NCCO)cc1 | Nc1ccc([N]C(=S)NCCO)cc1 + [H] | 366 |
| phenyl | OCCNC(=S)Nc1ccccc1 | OCCNC(=S)[N]c1ccccc1 + [H] | 379 |
| cyanomethyl | N#CCNC(=S)NCCO | N#CC[N]C(=S)NCCO + [H] | 411 |
| formyl | O=CNC(=S)NCCO | O=C[N]C(=S)NCCO + [H] | 429 |